**Boat cut from table salt, Na12Cl12, computed**

Root-mean-square spreads of the atoms along three axes (Å): as cut 4.2 × 3.2 × 1.1, relaxed 3.7 × 2.2 × 1.3

Energy released: 4.9 eV, ±2%


**Elephant cut from silicon, H60Si67, heated, 1.5 ps at each temperature**

| temperature (K) | bonds left from before heating | pieces | outcome |
| --- | --- | --- | --- |
| 300 | 100% | 1 | holds its shape |
| 700 | 100% | 1 | holds its shape |
| 1100 | 100% | 1 | holds its shape |
| 1600 | 100% | 1 | holds its shape |
| 2200 | 100% | 1 | holds its shape |


**Letter cut from gold, Au38**

Root-mean-square spreads of the atoms along three axes (Å): as cut 4.8 × 3.0 × 1.3, relaxed 3.4 × 2.2 × 1.7

Energy released: 18.1 eV, error not measured

As cut (Å):
Au -4.04 -0.00 -0.01
Au -4.01 -0.01 12.12
Au -2.00 -2.08 12.15
Au -2.02 0.02 2.01
Au -2.02 -0.00 6.07
Au -2.06 0.01 10.09
Au -2.02 0.01 14.14
Au -2.01 2.05 0.00
Au -2.01 2.04 4.05
Au -2.00 1.99 12.14
Au 0.03 -2.07 6.09
Au 0.00 -0.02 0.01
Au 0.02 -0.01 4.04
Au 0.03 -0.03 8.09
Au -0.00 0.02 12.16
Au 0.00 2.04 1.99
Au -0.05 2.06 6.06
Au 2.00 -2.03 8.09
Au 2.02 -2.05 12.12
Au 2.01 -0.02 2.03
Au 2.04 0.02 6.07
Au 2.02 -0.03 10.09
Au 2.02 0.01 14.16
Au 2.02 2.00 0.01
Au 2.04 2.02 8.09
Au 2.01 2.05 12.14
Au 4.05 -2.05 10.13
Au 4.07 -0.00 0.00
Au 4.07 -0.01 8.10
Au 4.03 -0.01 12.17
Au 4.04 2.04 2.02
Au 4.04 2.03 10.07
Au 6.10 -2.06 12.14
Au 6.08 -0.01 2.05
Au 6.03 -0.01 10.13
Au 6.06 -0.02 14.15
Au 6.09 2.01 0.01
Au 6.07 2.02 12.14

Relaxed (Å):
Au (-1.86, 0.36, 1.10); Au (-1.96, 0.02, 11.26); Au (-0.18, -1.59, 10.01); Au (-2.15, 0.34, 3.75); Au (-1.75, 0.48, 6.39); Au (-2.67, -0.89, 8.81); Au (0.51, -0.29, 12.35); Au (-0.85, 2.43, 2.45); Au (-1.96, 2.82, 4.89); Au (-0.23, 2.17, 11.33); Au (0.98, -3.46, 5.91); Au (0.36, -0.20, 2.51); Au (-0.65, -1.66, 4.64); Au (-0.59, -1.79, 7.34); Au (-0.90, 1.11, 8.92); Au (0.79, 2.88, 4.55); Au (-0.33, 2.92, 7.01); Au (1.76, -2.69, 8.40); Au (2.43, -1.54, 10.79); Au (1.99, -1.83, 3.94); Au (3.39, -2.27, 6.26); Au (1.86, 0.13, 8.56); Au (3.07, -0.27, 13.13); Au (1.79, 2.19, 2.06); Au (2.39, 2.51, 6.73); Au (1.28, 2.83, 9.16); Au (4.25, -1.56, 8.70); Au (3.08, -0.18, 2.09); Au (4.15, 0.38, 6.66); Au (2.42, 1.58, 11.24); Au (1.09, 0.11, 5.93); Au (3.94, 2.05, 8.95); Au (4.74, -0.10, 10.90); Au (4.57, -0.89, 4.25); Au (6.12, 0.40, 8.51); Au (4.67, 1.91, 12.74); Au (3.04, 1.37, 4.34); Au (6.17, 2.18, 10.54)


**Tree cut from germanium, Ge21H28, heated, 1.5 ps at each temperature**

temperature (K): 300, 700, 1100, 1600, 2200
bonds left from before heating: 100%, 100%, 100%, 100%, 100%
pieces: 1, 1, 1, 1, 1
outcome: holds its shape, holds its shape, holds its shape, holds its shape, holds its shape

Relaxed (Å):
Ge -2.77 -2.27 6.15
Ge -2.76 2.28 5.18
Ge -1.71 -3.81 4.63
Ge -1.47 -0.54 2.36
Ge -0.97 -1.15 7.28
Ge -0.97 1.15 4.04
Ge -1.45 0.54 8.96
Ge -1.69 3.81 6.69
Ge -0.33 -2.54 3.12
Ge 0.53 -2.71 8.36
Ge -0.23 0.14 0.40
Ge 0.43 -0.00 5.66
Ge -0.21 -0.14 10.92
Ge 0.53 2.71 2.96
Ge -0.31 2.54 8.20
Ge 1.58 -1.57 4.23
Ge 1.67 -1.25 9.90
Ge 1.66 1.25 1.41
Ge 1.60 1.56 7.08
Ge 2.96 -0.36 2.65
Ge 2.97 0.35 8.65
H -3.60 -1.27 5.35
H -3.68 -2.99 7.14
H -3.67 3.00 4.19
H -3.60 1.28 5.98
H -2.73 -4.62 3.84
H -0.85 -4.78 5.44
H -2.96 -0.74 2.13
H -2.95 0.75 9.19
H -2.71 4.62 7.49
H -0.83 4.79 5.88
H 0.08 -3.39 1.91
H 1.46 -3.36 7.34
H -0.22 -3.81 9.11
H 0.17 -1.08 -0.43
H -1.01 1.11 -0.48
H 0.19 1.07 11.75
H -0.99 -1.11 11.80
H 1.47 3.35 3.98
H -0.22 3.81 2.21
H 0.11 3.39 9.41
H 2.41 -2.60 5.01
H 2.56 -1.99 10.90
H 2.54 1.98 0.40
H 2.42 2.58 6.29
H 4.07 0.36 3.41
H 3.61 -1.35 1.68
H 3.63 1.33 9.62
H 4.08 -0.38 7.89